A distorted molecule, calculated positions (Å), displacements from the relaxed shape (Å), forces (kJ/mol/Å, ±0.9) and work on the way back, half of force times distance (kJ/mol). Atoms in the order of the SMILES, hydrogens last

**N#Cc1ccc(/C(CC(=O)O)=N/O)cc1**

atom x y z dx dy dz Fx Fy Fz work
N1 5.635 -0.423 -0.631 0.001 0.020 0.040 -572.4 62.6 45.4 -1.2
C2 4.425 -0.276 -0.512 -0.074 -0.019 0.017 625.8 -60.2 -28.4 22.8
C3 3.036 -0.026 -0.260 -0.059 0.002 0.089 328.1 27.5 -156.8 16.6
C4 2.258 -1.076 -0.175 0.033 0.033 0.043 -623.1 -459.4 75.5 16.2
C5 0.794 -1.029 0.020 -0.075 -0.147 0.052 258.4 657.5 -33.6 58.9
C6 0.326 0.404 0.072 -0.043 -0.015 0.054 165.1 85.6 -57.4 5.7
C7 -1.131 0.816 0.084 -0.054 0.166 -0.113 663.5 -1015.7 512.0 131.1
C8 -1.849 -0.262 0.953 0.083 0.067 0.006 -406.8 104.8 -382.5 14.5
C9 -2.659 -1.224 -0.045 0.008 0.046 -0.070 75.9 -32.8 78.8 3.2
O10 -2.232 -1.504 -1.157 0.091 0.058 -0.068 -181.7 11.7 219.9 15.4
O11 -3.814 -1.845 0.654 -0.063 -0.051 0.029 290.4 130.3 -240.9 16.0
N12 -1.468 1.854 -0.356 0.084 0.129 -0.039 -317.8 516.2 -248.7 -24.8
O13 -2.843 1.783 -0.125 0.084 -0.041 -0.027 -326.8 570.8 -226.3 22.4
C14 1.267 1.580 0.020 0.018 0.082 0.139 106.8 -648.8 -211.0 40.3
C15 2.600 1.235 -0.412 -0.003 -0.044 -0.111 -120.4 588.2 350.2 32.2
H16 2.560 -2.090 -0.341 -0.051 0.027 -0.075 91.4 -18.4 21.4 3.4
H17 0.065 -1.780 0.043 -0.132 -0.056 0.005 -28.2 -123.3 -14.2 -5.3
H18 -1.291 -0.930 1.524 0.027 0.007 -0.087 124.8 -39.2 103.1 2.9
H19 -2.674 0.224 1.444 -0.015 0.022 -0.114 9.4 6.7 93.0 5.3
H20 -4.035 -2.482 -0.036 0.109 -0.075 -0.026 -55.9 -31.9 14.0 2.0
H21 -3.186 2.728 -0.563 -0.039 0.083 -0.019 102.8 -364.5 174.3 18.8
H22 0.900 2.526 -0.066 0.042 0.022 0.012 -91.6 224.2 15.6 -0.6
H23 3.346 2.135 -0.276 0.061 0.024 0.124 -117.7 -191.9 -103.5 12.3

Sum of the work: 408.2 kJ/mol. Energy above the relaxed shape: 420.7 kJ/mol